## Computed bond strengths (isolated molecules, 298.15 K, some bonds left out, machine-learned potential, ±0.5 kcal/mol)

### CSC1CC=CCC1

bond,radicals formed,bond dissociation enthalpy (kcal/mol)
C-H,CSC1CC=[C]CC1 + [H],109.7
C-H,CSC1C[C]=CCC1 + [H],109.4
C-H,CSC1[CH]CC=CC1 + [H],99.3
C-H,[CH2]SC1CC=CCC1 + [H],93.3
C-H,CS[C]1CC=CCC1 + [H],92.5
C-H,CSC1C[CH]C=CC1 + [H],84.2
C-H,CSC1[CH]C=CCC1 + [H],83.8
C-S,[CH3] + [S]C1CC=CCC1,73.6
C-S,C[S] + [CH]1CC=CCC1,72.6

### [SiH3]C1NC1C1CCC1

bond,radicals formed,bond dissociation enthalpy (kcal/mol)
C-H,[SiH3]C1N[C]1C1CCC1 + [H],103.2
C-H,[SiH3]C1NC1C1[CH]CC1 + [H],100.8
C-H,[SiH3]C1NC1C1C[CH]C1 + [H],100.8
C-H,[SiH3][C]1NC1C1CCC1 + [H],98.3
C-C,[SiH3]C1[CH]N1 + [CH]1CCC1,98.0
C-H,[SiH3]C1NC1[C]1CCC1 + [H],97.1
N-H,[SiH3]C1[N]C1C1CCC1 + [H],93.1
Si-H,[SiH2]C1NC1C1CCC1 + [H],91.4
C-Si,[SiH3] + [CH]1NC1C1CCC1,91.0

### NC(N)C(=O)OCO

bond,radicals formed,bond dissociation enthalpy (kcal/mol)
O-H,NC(N)C(=O)OC[O] + [H],107.3
N-H,[NH]C(N)C(=O)OCO + [H],102.1
C-O,[CH2]OC(=O)C(N)N + [OH],100.9
C-H,NC(N)C(=O)O[CH]O + [H],98.5
C-O,NC(N)[C]=O + [O]CO,98.4
C-C,N[CH]N + O=[C]OCO,86.2
C-H,N[C](N)C(=O)OCO + [H],74.0
C-N,[NH2] + N[CH]C(=O)OCO,68.6